Bond dissociation enthalpies, calculated (isolated molecules, 298.15 K, some bonds left out, ±0.5 kcal/mol)

CS(=O)(=O)C(CN)c1cc(Cl)cc(C(F)(F)F)c1:

bond: radicals formed; bond dissociation enthalpy (kcal/mol)
C-F: CS(=O)(=O)C(CN)c1cc(Cl)cc([C](F)F)c1 + fluorine atom ([F]); 118.4
C-H: CS(=O)(=O)C(CN)c1cc(Cl)[c]c(C(F)(F)F)c1 + hydrogen atom ([H]); 116.2
C-H: CS(=O)(=O)C(CN)c1[c]c(Cl)cc(C(F)(F)F)c1 + hydrogen atom ([H]); 114.9
C-H: CS(=O)(=O)C(CN)c1[c]c(C(F)(F)F)cc(Cl)c1 + hydrogen atom ([H]); 114.7
C-C: CS(=O)(=O)C(CN)c1c[c]cc(Cl)c1 + F[C](F)F; 109.4
C-C: CS(=O)(=O)[CH]CN + FC(F)(F)c1c[c]cc(Cl)c1; 104.9
C-H: [CH2]S(=O)(=O)C(CN)c1cc(Cl)cc(C(F)(F)F)c1 + hydrogen atom ([H]); 104.5
N-H: CS(=O)(=O)C(C[NH])c1cc(Cl)cc(C(F)(F)F)c1 + hydrogen atom ([H]); 100.5
C-Cl: CS(=O)(=O)C(CN)c1c[c]cc(C(F)(F)F)c1 + chlorine atom ([Cl]); 96.2
C-H: CS(=O)(=O)[C](CN)c1cc(Cl)cc(C(F)(F)F)c1 + hydrogen atom ([H]); 92.0
C-H: CS(=O)(=O)C([CH]N)c1cc(Cl)cc(C(F)(F)F)c1 + hydrogen atom ([H]); 89.0
C-N: [CH2]C(c1cc(Cl)cc(C(F)(F)F)c1)S(C)(=O)=O + amino radical ([NH2]); 86.1
C-C: CS(=O)(=O)[CH]c1cc(Cl)cc(C(F)(F)F)c1 + [CH2]N; 75.5
C-S: methyl radical ([CH3]) + NCC(c1cc(Cl)cc(C(F)(F)F)c1)[S](=O)=O; 71.6
C-S: C[S](=O)=O + NC[CH]c1cc(Cl)cc(C(F)(F)F)c1; 60.4

C[Si](C)(C)CC(N)C#N:

C-C: C[Si](C)(C)C[CH]N + [C]#N; 112.0
N-H: C[Si](C)(C)CC([NH])C#N + hydrogen atom ([H]); 102.6
C-H: [CH2][Si](C)(C)CC(N)C#N + hydrogen atom ([H]); 101.6
C-H: C[Si](C)(C)[CH]C(N)C#N + hydrogen atom ([H]); 99.0
C-Si: methyl radical ([CH3]) + C[Si](C)CC(N)C#N; 93.4
C-Si: C[Si](C)C + [CH2]C(N)C#N; 92.6
C-H: C[Si](C)(C)C[C](N)C#N + hydrogen atom ([H]); 81.2
C-N: C[Si](C)(C)C[CH]C#N + amino radical ([NH2]); 74.9
C-C: [CH2][Si](C)(C)C + N#C[CH]N; 72.3

CN(CC(F)(F)F)C(=O)CC(N)=O:

C-F: CN(C[C](F)F)C(=O)CC(N)=O + fluorine atom ([F]); 127.4
N-H: CN(CC(F)(F)F)C(=O)CC([NH])=O + hydrogen atom ([H]); 115.2
C-N: CN(CC(F)(F)F)C(=O)C[C]=O + amino radical ([NH2]); 102.2
C-H: CN([CH]C(F)(F)F)C(=O)CC(N)=O + hydrogen atom ([H]); 95.7
C-H: [CH2]N(CC(F)(F)F)C(=O)CC(N)=O + hydrogen atom ([H]); 94.7
C-H: CN(CC(F)(F)F)C(=O)[CH]C(N)=O + hydrogen atom ([H]); 93.3
C-N: C[N]CC(F)(F)F + NC(=O)C[C]=O; 92.7
C-N: methyl radical ([CH3]) + NC(=O)CC(=O)[N]CC(F)(F)F; 91.7
C-N: C[N]C(=O)CC(N)=O + [CH2]C(F)(F)F; 91.2
C-C: [CH2]N(C)C(=O)CC(N)=O + F[C](F)F; 90.9
C-C: [CH2]C(=O)N(C)CC(F)(F)F + N[C]=O; 85.5
C-C: CN([C]=O)CC(F)(F)F + [CH2]C(N)=O; 84.8

OCO[SiH2]c1ccc(Cl)cc1:

C-H: OCO[SiH2]c1c[c]c(Cl)cc1 + hydrogen atom ([H]); 114.2
O-Si: [O]CO + [SiH2]c1ccc(Cl)cc1; 112.9
C-H: OCO[SiH2]c1[c]cc(Cl)cc1 + hydrogen atom ([H]); 111.6
O-H: [O]CO[SiH2]c1ccc(Cl)cc1 + hydrogen atom ([H]); 104.2
C-Si: OCO[SiH2] + Clc1cc[c]cc1; 103.2
C-O: [CH2]O + [O][SiH2]c1ccc(Cl)cc1; 100.4
C-O: hydroxyl radical ([OH]) + [CH2]O[SiH2]c1ccc(Cl)cc1; 98.9
C-Cl: OCO[SiH2]c1cc[c]cc1 + chlorine atom ([Cl]); 96.8
C-H: O[CH]O[SiH2]c1ccc(Cl)cc1 + hydrogen atom ([H]); 95.9
Si-H: OCO[SiH]c1ccc(Cl)cc1 + hydrogen atom ([H]); 93.7

C#Cc1ccc(-c2ccccc2)cn1:

C-C: [C]#C + [c]1ccc(-c2ccccc2)cn1; 133.6
C-H: [C]#Cc1ccc(-c2ccccc2)cn1 + hydrogen atom ([H]); 131.9
C-C: C#Cc1cc[c]cn1 + phenyl radical ([c]1ccccc1); 119.0
C-H: C#Cc1[c]cc(-c2ccccc2)cn1 + hydrogen atom ([H]); 113.7
C-H: C#Cc1ccc(-c2cc[c]cc2)cn1 + hydrogen atom ([H]); 113.1
C-H: C#Cc1ccc(-c2c[c]ccc2)cn1 + hydrogen atom ([H]); 112.8
C-H: C#Cc1ccc(-c2[c]cccc2)cn1 + hydrogen atom ([H]); 112.6
C-H: C#Cc1c[c]c(-c2ccccc2)cn1 + hydrogen atom ([H]); 112.3
C-H: C#Cc1ccc(-c2ccccc2)[c]n1 + hydrogen atom ([H]); 106.6

O=[N+]([O-])N1CCNCC1:

N-H: O=[N+]([O-])N1CC[N]CC1 + hydrogen atom ([H]); 95.8
C-H: O=[N+]([O-])N1[CH]CNCC1 + hydrogen atom ([H]); 94.2
C-H: O=[N+]([O-])N1C[CH]NCC1 + hydrogen atom ([H]); 93.1
N-N: O=[N+][O-] + C1CNCC[N]1; 48.1

CN(C)C(=O)CCC(=O)O:

C-O: CN(C)C(=O)CC[C]=O + hydroxyl radical ([OH]); 110.0
O-H: CN(C)C(=O)CCC([O])=O + hydrogen atom ([H]); 109.9
C-H: CN(C)C(=O)C[CH]C(=O)O + hydrogen atom ([H]); 95.1
C-C: [CH2]CC(=O)N(C)C + O=[C]O; 94.5
C-H: CN(C)C(=O)[CH]CC(=O)O + hydrogen atom ([H]); 93.6
C-H: [CH2]N(C)C(=O)CCC(=O)O + hydrogen atom ([H]); 92.0
C-N: C[N]C + O=[C]CCC(=O)O; 91.7
C-N: methyl radical ([CH3]) + C[N]C(=O)CCC(=O)O; 87.6
C-C: CN(C)[C]=O + [CH2]CC(=O)O; 86.4
C-C: [CH2]C(=O)N(C)C + [CH2]C(=O)O; 84.6

CCOC(=O)C(N)C(=O)OC:

C-H: [CH2]COC(=O)C(N)C(=O)OC + hydrogen atom ([H]); 103.0
N-H: CCOC(=O)C([NH])C(=O)OC + hydrogen atom ([H]); 102.8
C-H: [CH2]OC(=O)C(N)C(=O)OCC + hydrogen atom ([H]); 100.1
C-O: CC[O] + COC(=O)C(N)[C]=O; 99.8
C-O: CCOC(=O)C(N)[C]=O + methoxy radical (C[O]); 99.6
C-H: C[CH]OC(=O)C(N)C(=O)OC + hydrogen atom ([H]); 98.4
C-C: methyl radical ([CH3]) + [CH2]OC(=O)C(N)C(=O)OC; 91.1
C-N: CCOC(=O)[CH]C(=O)OC + amino radical ([NH2]); 82.3
C-H: CCOC(=O)[C](N)C(=O)OC + hydrogen atom ([H]); 75.6
C-C: CCOC(=O)[CH]N + CO[C]=O; 71.8
C-C: CCO[C]=O + COC(=O)[CH]N; 71.3